**Geometry and vibrations (calculated, gas phase, Å, at the energy minimum)**

**C[C@@](COc1cnccn1)(CB(O)O)[C@@H]1CCS[C@@H]1C(=O)O, C13H19BN2O5S**

Vibrational wavenumbers, cm⁻¹: 32, 42, 49, 59, 74, 90, 95, 105, 124, 148, 157, 186, 202, 205, 221, 233, 254, 278, 313, 333, 336, 368, 390, 432, 450, 479, 508, 516, 538, 543, 574, 590, 603, 618, 653, 663, 667, 716, 746, 763, 781, 814, 824, 844, 851, 862, 865, 879, 903, 924, 935, 946, 976, 985, 1004, 1024, 1030, 1041, 1045, 1049, 1072, 1087, 1109, 1143, 1163, 1178, 1183, 1196, 1212, 1220, 1231, 1236, 1273, 1278, 1296, 1316, 1323, 1329, 1338, 1355, 1365, 1386, 1389, 1397, 1409, 1419, 1442, 1455, 1481, 1492, 1496, 1506, 1510, 1512, 1516, 1593, 1639, 1792, 2997, 3027, 3045, 3058, 3071, 3081, 3095, 3105, 3122, 3130, 3131, 3142, 3154, 3190, 3205, 3212, 3516, 3767, 3845
Zero-point energy: 868.3 kJ/mol
Entropy at 298.15 K (vibrations below 60 cm^-1 counted as 60): 627.5 J/(mol K)
Rotational constants (GHz): 0.367, 0.221, 0.166

41
C13H19BN2O5S
C 1.58 -0.33 -2.13
C 0.55 -0.03 -1.03
C -0.41 -1.22 -1.05
O -1.52 -1.08 -0.15
C -1.56 -1.78 0.99
C -2.73 -1.64 1.76
N -2.91 -2.30 2.88
C -1.90 -3.10 3.27
C -0.75 -3.23 2.53
N -0.57 -2.56 1.37
C 1.27 0.08 0.33
B 2.41 -1.01 0.55
O 3.71 -0.60 0.41
O 2.17 -2.31 0.83
C -0.20 1.27 -1.44
C 0.69 2.49 -1.68
C -0.22 3.66 -2.04
S -1.86 3.35 -1.29
C -1.37 1.76 -0.55
C -1.11 1.93 0.92
O -1.72 1.35 1.79
O -0.13 2.82 1.21
H 1.13 -0.25 -3.12
H 1.97 -1.34 -2.02
H 2.42 0.36 -2.08
H 0.12 -2.15 -0.85
H -0.87 -1.29 -2.04
H -3.51 -0.96 1.42
H -2.03 -3.65 4.20
H 0.07 -3.86 2.86
H 1.74 1.06 0.41
H 0.54 0.01 1.14
H 4.31 -1.33 0.56
H 1.22 -2.49 0.95
H -0.69 1.04 -2.40
H 1.40 2.31 -2.48
H 1.25 2.73 -0.78
H 0.17 4.61 -1.68
H -0.37 3.74 -3.12
H -2.22 1.09 -0.63
H -0.08 2.85 2.17

**C[C@@](COc1cnccn1)(CB(O)O)[C@@H]1CCS[C@H]1C(=O)O, C13H19BN2O5S**

Vibrational wavenumbers, cm⁻¹: 20, 30, 32, 43, 51, 61, 66, 87, 118, 131, 138, 184, 195, 203, 228, 233, 264, 287, 306, 328, 346, 360, 388, 429, 433, 455, 493, 511, 529, 533, 544, 545, 582, 611, 617, 640, 655, 694, 707, 713, 767, 811, 826, 843, 846, 855, 869, 889, 913, 938, 947, 958, 980, 982, 999, 1012, 1019, 1022, 1035, 1047, 1058, 1083, 1098, 1125, 1140, 1159, 1183, 1191, 1192, 1205, 1224, 1236, 1259, 1280, 1295, 1308, 1317, 1322, 1336, 1348, 1358, 1379, 1394, 1403, 1415, 1424, 1430, 1455, 1469, 1481, 1495, 1503, 1507, 1518, 1523, 1589, 1631, 1807, 3012, 3025, 3036, 3053, 3058, 3060, 3063, 3110, 3113, 3124, 3125, 3129, 3144, 3184, 3186, 3207, 3768, 3846, 3889
Zero-point energy: 865.0 kJ/mol
Entropy at 298.15 K (vibrations below 60 cm^-1 counted as 60): 643.6 J/(mol K)
Rotational constants (GHz): 0.307, 0.200, 0.153

41
C13H19BN2O5S
C 1.99 1.07 -0.86
C 0.47 0.97 -0.68
C 0.15 0.98 0.81
O 0.68 -0.23 1.38
C 0.43 -0.44 2.68
C 0.88 -1.65 3.23
N 0.68 -1.95 4.50
C 0.02 -1.04 5.23
C -0.42 0.14 4.69
N -0.22 0.46 3.40
C -0.15 2.26 -1.29
B -1.72 2.40 -1.33
O -2.45 2.32 -2.49
O -2.40 2.63 -0.18
C -0.10 -0.27 -1.40
C -1.49 -0.73 -0.94
C -1.78 -2.01 -1.72
S -0.27 -3.00 -1.54
C 0.80 -1.51 -1.36
C 1.79 -1.55 -2.50
O 1.68 -0.98 -3.56
O 2.84 -2.34 -2.21
H 2.35 2.00 -0.42
H 2.24 1.08 -1.92
H 2.52 0.25 -0.38
H 0.61 1.84 1.30
H -0.92 1.03 1.01
H 1.41 -2.37 2.61
H -0.15 -1.28 6.27
H -0.95 0.87 5.29
H 0.24 3.11 -0.73
H 0.26 2.35 -2.30
H -1.92 2.17 -3.27
H -3.35 2.72 -0.33
H -0.18 -0.01 -2.46
H -1.48 -0.96 0.12
H -2.26 0.01 -1.13
H -1.98 -1.80 -2.77
H -2.60 -2.58 -1.30
H 1.34 -1.61 -0.42
H 3.40 -2.36 -3.00